## Geometry, calculated (isolated molecules, Å, at the energy minimum)

43
C16H19N5O2S
C -2.63 -1.30 -2.37
C -2.02 -0.75 2.07
H 2.36 1.88 0.49
C 1.81 3.84 -2.17
C 0.53 -2.22 -0.11
H 0.59 -1.70 -1.07
C -3.71 -1.82 -2.48
O -3.02 -1.39 4.10
H -0.64 3.09 -1.43
H -2.18 1.12 -1.85
H 2.45 -1.42 0.42
N -1.11 -2.47 3.53
C -1.81 0.17 -0.00
C 1.48 2.95 -1.16
S -2.76 0.78 2.15
H 0.70 0.36 -1.17
H 1.05 4.21 -2.85
C -1.43 0.43 -1.44
H -1.53 -2.67 -0.49
C 3.97 3.84 -1.51
C -1.54 -0.99 0.80
H 1.09 -0.56 1.13
C 0.09 2.41 -0.98
C 1.46 -1.55 0.88
H -4.67 -2.26 -2.61
H 1.92 -3.24 1.94
O -1.45 -0.78 -2.24
C -2.10 -1.57 3.32
N 3.78 3.00 -0.50
H 0.88 -3.24 -0.30
C 2.53 2.56 -0.33
H -0.16 2.36 0.08
H -1.14 -2.94 4.42
H 4.98 4.20 -1.65
N 3.05 4.30 -2.36
H -1.04 -3.01 1.14
C -0.93 -2.29 0.34
H 2.16 -1.88 2.78
N 1.53 -2.33 2.13
N -2.44 1.16 0.59
H -0.23 -2.43 3.03
C -0.04 1.03 -1.61
H 0.17 1.09 -2.68
SMILES: C#CO[C@H](CCc1cncnc1)c1nsc(C(N)=O)c1CCCN

22
C9H11FS
H 3.27 0.12 -0.77
C -0.52 0.46 -1.45
H -1.58 0.56 -1.63
S -2.12 -0.94 1.42
H 1.81 1.19 0.90
C -0.88 1.52 0.81
C -1.18 0.52 1.93
H -0.27 0.17 2.41
H -1.82 1.85 0.37
F -0.13 -2.52 2.13
C 0.31 -0.15 -2.39
C 2.21 0.21 -0.96
H -0.12 -0.52 -3.31
C -0.80 -2.07 1.00
C 1.67 -0.28 -2.15
H -0.07 -1.59 0.35
H -0.41 2.39 1.26
H -1.79 0.99 2.70
C 1.38 0.82 -0.02
C 0.01 0.94 -0.25
H -1.26 -2.92 0.51
H 2.31 -0.75 -2.88
SMILES: FCSCCc1ccccc1

40
C12H19FN2O5S
H -1.00 -4.01 2.13
O -1.95 -1.75 -0.38
H 0.65 -2.51 -0.46
C 1.78 1.97 -0.97
H 0.45 3.06 0.85
H -1.58 4.21 -3.60
N 0.17 0.19 -0.67
O 2.26 3.03 -0.69
H -1.29 1.49 -2.23
O -1.52 -1.28 2.02
C 0.51 -1.95 0.46
H -1.16 -4.37 0.38
H 3.55 -4.82 2.01
H 2.32 -4.66 3.26
C 0.31 1.64 -0.78
H -0.73 1.77 1.16
C -1.52 -3.76 1.21
H 3.34 -3.27 2.87
N 1.32 -2.49 1.50
C -1.39 3.30 -0.22
H -1.60 4.22 0.33
H -2.60 -3.86 1.34
O 1.73 0.05 0.97
H 0.20 2.13 -2.93
O 1.41 -4.54 0.56
C -0.93 3.53 -1.65
C 2.83 -4.14 2.45
H -0.07 4.20 -1.59
C -0.43 2.14 -2.04
H -2.85 3.45 -2.63
F -2.59 2.57 -0.26
H -2.30 5.09 -2.25
S -1.26 -2.06 0.85
H 2.36 1.18 -1.48
H -0.66 -0.25 -1.04
C 0.86 -0.46 0.28
C 1.82 -3.76 1.40
C -1.98 4.10 -2.59
C -0.31 2.43 0.40
H 1.81 -1.79 2.05
SMILES: CC(=O)N[C@H](C(=O)N[C@]1(C=O)C[C@H](F)[C@H](C)C1)S(C)(=O)=O

22
C6H8BNO6
C -0.07 -0.82 -2.15
H -0.47 1.20 -3.53
H 0.91 -2.67 -2.00
O 1.57 -2.31 0.51
C -0.32 0.27 -1.14
C -0.43 -0.25 3.68
C 0.44 -0.16 0.11
C 0.97 -1.57 -0.21
B -0.02 1.71 -1.73
O -0.41 -0.82 -3.31
C -0.42 -0.23 1.35
O -1.61 -0.41 1.34
H 0.31 -0.16 4.47
H -0.91 -1.23 3.71
H -1.18 0.53 3.76
O 0.42 2.66 -0.87
H 1.30 0.47 0.33
O -0.21 1.99 -3.04
H -1.39 0.23 -0.92
N 0.65 -1.82 -1.53
O 0.31 -0.11 2.46
H 0.55 3.51 -1.30
SMILES: COC(=O)[C@H]1C(=O)NC(=O)[C@@H]1B(O)O

23
C5H13NO3Si
H -0.91 2.64 1.88
C -1.73 -0.53 1.36
H 0.45 1.67 2.45
C 0.67 -1.49 -0.93
H -2.59 0.01 1.76
Si -0.60 0.66 0.45
H -1.22 -1.00 2.20
C 0.97 -0.29 -0.06
H -2.30 1.91 -0.84
H 2.65 0.22 -0.87
O 2.98 -1.91 -0.88
H -0.04 -2.18 -0.47
O 1.80 0.65 -0.74
H 1.46 -0.64 0.85
C -0.06 2.05 1.56
N 1.88 -2.33 -1.23
H 0.63 2.70 1.03
H -1.76 0.50 -1.75
H -0.74 1.94 -1.65
H -2.11 -1.32 0.71
H 0.29 -1.19 -1.91
C -1.43 1.31 -1.09
O 1.69 -3.37 -1.82
SMILES: C[Si](C)(C)[C@H](O)C[N+](=O)[O-]